## Acidities, calculated (gas phase, 298.15 K, ±0.5 kcal/mol)

### Nc1ccc(C2CC2[N+](=O)[O-])cc1

{"ion_formed": "[NH-]c1ccc(C2CC2[N+](=O)[O-])cc1", "atom": "N", "deprotonation_enthalpy_kcal_per_mol": 356.9}
{"ion_formed": "Nc1ccc(C2C[C-]2[N+](=O)[O-])cc1", "atom": "C", "deprotonation_enthalpy_kcal_per_mol": 365.1}

### NCOCN

{"ion_formed": "[NH-]COCN", "atom": "N", "deprotonation_enthalpy_kcal_per_mol": 381.2}